Conformers, computed (gas phase, atoms numbered as in the SMILES, hydrogens last, machine-learned potential, ±0.4 kJ/mol):

CC(C)(C)C#C[C@H]1OCCC[C@]1(Cl)NC(=O)CB(O)O

conformer: shape, relative energy (kJ/mol)
- 1: C11-C12-N14-C15 -64°; C12-N14-C15-O16 7°; N14-C15-C17-B18 -139°; C15-C17-B18-O19 157°; C17-B18-O19-H40 -2°; C6 on C7 equatorial; Cl13 on C12 axial; N14 on C12 equatorial; hydrogen bond O20-H···O16 1.88 Å, 0.00
- 2: C11-C12-N14-C15 -162°; C12-N14-C15-O16 -12°; N14-C15-C17-B18 -79°; C15-C17-B18-O19 -174°; C17-B18-O19-H40 3°; C6 on C7 axial; Cl13 on C12 equatorial; N14 on C12 axial; hydrogen bond O20-H···O8 1.91 Å, 0.89
- 3: C11-C12-N14-C15 -65°; C12-N14-C15-O16 10°; N14-C15-C17-B18 -53°; C15-C17-B18-O19 -100°; C17-B18-O19-H40 0°; C6 on C7 equatorial; Cl13 on C12 axial; N14 on C12 equatorial, 7.40
- 4: C11-C12-N14-C15 52°; C12-N14-C15-O16 -4°; N14-C15-C17-B18 45°; C15-C17-B18-O19 113°; C17-B18-O19-H40 179°; C6 on C7 axial; Cl13 on C12 equatorial; N14 on C12 axial; hydrogen bond N14-H···O20 2.13 Å, 16.43
- 5: C11-C12-N14-C15 -174°; C12-N14-C15-O16 3°; N14-C15-C17-B18 -52°; C15-C17-B18-O19 -120°; C17-B18-O19-H40 -179°; C6 on C7 axial; Cl13 on C12 equatorial; N14 on C12 axial; hydrogen bond N14-H···O20 2.20 Å, 19.14

CC(C)(C)C#CC[C@]12C[C@H](C#N)SCC[C@H]1[C@H]([N+](=O)[O-])CCO2

- 1: C6-C7-C8-C9 64°; C16-C17-N18-O19 -127°; C7 on C8 axial; C9 on C8 equatorial; C15 on C16 axial; N18 on C17 axial, 0.00
- 2: C6-C7-C8-C9 -61°; C16-C17-N18-O19 -131°; C7 on C8 axial; C9 on C8 equatorial; C15 on C16 axial; N18 on C17 axial, 3.70
- 3: C6-C7-C8-C9 180°; C16-C17-N18-O19 107°, 4.48
- 4: C6-C7-C8-C9 62°; C16-C17-N18-O19 -76°, 5.38
- 5: C6-C7-C8-C9 -63°; C16-C17-N18-O19 104°, 9.33

CC(C)(C)C#CC[C@]12C[C@H](C#N)SCC[C@@H]1[C@H]([N+](=O)[O-])CCO2

- 1: C6-C7-C8-C9 64°; C16-C17-N18-O19 -107°; C7 on C8 axial; C9 on C8 equatorial; C15 on C16 equatorial; N18 on C17 axial, 0.00
- 2: C6-C7-C8-C9 -55°; C16-C17-N18-O19 -106°; C7 on C8 axial; C9 on C8 equatorial; C15 on C16 equatorial; N18 on C17 axial, 4.84
- 3: C6-C7-C8-C9 -55°; C16-C17-N18-O19 -108°; C7 on C8 axial; C9 on C8 equatorial; C15 on C16 equatorial; N18 on C17 axial, 4.93
- 4: C6-C7-C8-C9 62°; C16-C17-N18-O19 -1°; C7 on C8 axial; C9 on C8 equatorial; C15 on C16 equatorial; N18 on C17 axial, 7.81

CC(C)(C)C#CC[C@]12C[C@H](C#N)SCC[C@@H]1[C@@H]([N+](=O)[O-])CCO2

- 1: C6-C7-C8-C9 165°; C16-C17-N18-O19 -151°; C7 on C8 axial; C9 on C8 equatorial; C15 on C16 equatorial; N18 on C17 equatorial, 0.00
- 2: C6-C7-C8-C9 59°; C16-C17-N18-O19 -118°; C7 on C8 axial; C9 on C8 equatorial; C15 on C16 equatorial; N18 on C17 equatorial, 0.49
- 3: C6-C7-C8-C9 -65°; C16-C17-N18-O19 -142°; C7 on C8 axial; C9 on C8 equatorial; C15 on C16 equatorial; N18 on C17 equatorial, 1.91
- 4: C6-C7-C8-C9 -59°; C16-C17-N18-O19 -120°; C7 on C8 axial; C9 on C8 equatorial; C15 on C16 equatorial; N18 on C17 equatorial, 4.26
- 5: C6-C7-C8-C9 175°; C16-C17-N18-O19 -125°; C7 on C8 axial; C9 on C8 equatorial; C15 on C16 equatorial; N18 on C17 equatorial, 5.76

CC(C)(C)C#Cc1ccnnc1/N=N/c1cc(C(F)F)cnn1

- 1: N11-C12-N13-N14 140°; N13-N14-C15-C16 25°; C16-C17-C18-F19 -145°, 0.00
- 2: N11-C12-N13-N14 138°; N13-N14-C15-C16 22°; C16-C17-C18-F19 -144°, 0.05
- 3: N11-C12-N13-N14 55°; N13-N14-C15-C16 138°; C16-C17-C18-F19 145°, 6.97
- 4: N11-C12-N13-N14 -52°; N13-N14-C15-C16 -140°; C16-C17-C18-F19 -145°, 7.16
- 5: N11-C12-N13-N14 -55°; N13-N14-C15-C16 -143°; C16-C17-C18-F19 -146°, 7.31

CC(C)(C)/C(=C(\c1nnns1)C(F)F)c1cccc(N)n1

- 1: C1-C2-C5-C6 37°; C5-C6-C7-N8 64°; C5-C6-C12-F13 120°; C2-C5-C15-C16 -89°; C18-C19-N20-H35 165°, 0.00
- 2: C1-C2-C5-C6 -38°; C5-C6-C7-N8 -65°; C5-C6-C12-F13 136°; C2-C5-C15-C16 -105°; C18-C19-N20-H35 -26°, 0.23
- 3: C1-C2-C5-C6 -157°; C5-C6-C7-N8 -66°; C5-C6-C12-F13 -107°; C2-C5-C15-C16 -104°; C18-C19-N20-H35 165°, 0.94
- 4: C1-C2-C5-C6 153°; C5-C6-C7-N8 -92°; C5-C6-C12-F13 -127°; C2-C5-C15-C16 107°; C18-C19-N20-H35 164°, 5.05